Bond strengths (computed, isolated molecules, 298.15 K, some bonds left out, ±0.6 kcal/mol)

OCCC(Br)Cc1ccc(C(F)(F)F)cc1:

| bond | radicals formed | bond dissociation enthalpy (kcal/mol) |
| --- | --- | --- |
| C-F | OCCC(Br)Cc1ccc([C](F)F)cc1 + [F] (fluorine atom) | 119.4 |
| C-H | OCCC(Br)Cc1c[c]c(C(F)(F)F)cc1 + [H] (hydrogen atom) | 114.1 |
| C-H | OCCC(Br)Cc1[c]cc(C(F)(F)F)cc1 + [H] (hydrogen atom) | 113.2 |
| C-C | OCCC(Br)Cc1cc[c]cc1 + F[C](F)F | 111.0 |
| O-H | [O]CCC(Br)Cc1ccc(C(F)(F)F)cc1 + [H] (hydrogen atom) | 105.4 |
| C-C | [CH2]C(Br)CCO + FC(F)(F)c1cc[c]cc1 | 101.5 |
| C-H | OC[CH]C(Br)Cc1ccc(C(F)(F)F)cc1 + [H] (hydrogen atom) | 97.9 |
| C-H | OCC[C](Br)Cc1ccc(C(F)(F)F)cc1 + [H] (hydrogen atom) | 96.9 |
| C-H | O[CH]CC(Br)Cc1ccc(C(F)(F)F)cc1 + [H] (hydrogen atom) | 95.6 |
| C-O | [OH] (hydroxyl radical) + [CH2]CC(Br)Cc1ccc(C(F)(F)F)cc1 | 94.8 |
| C-C | [CH2]CO + FC(F)(F)c1ccc(C[CH]Br)cc1 | 90.8 |
| C-H | OCCC(Br)[CH]c1ccc(C(F)(F)F)cc1 + [H] (hydrogen atom) | 87.1 |
| C-C | [CH2]O + [CH2]C(Br)Cc1ccc(C(F)(F)F)cc1 | 85.8 |
| C-C | OCC[CH]Br + [CH2]c1ccc(C(F)(F)F)cc1 | 78.0 |
| C-Br | OCC[CH]Cc1ccc(C(F)(F)F)cc1 + [Br] (bromine atom) | 71.7 |

O=C(Cc1nnon1)C1CCOc2nnoc2N1:

| bond | radicals formed | bond dissociation enthalpy (kcal/mol) |
| --- | --- | --- |
| C-C | [CH2]C(=O)C1CCOc2nnoc2N1 + [c]1nnon1 | 107.0 |
| C-H | O=C(Cc1nnon1)C1[CH]COc2nnoc2N1 + [H] (hydrogen atom) | 100.1 |
| C-H | O=C(Cc1nnon1)C1C[CH]Oc2nnoc2N1 + [H] (hydrogen atom) | 97.0 |
| C-H | O=C([CH]c1nnon1)C1CCOc2nnoc2N1 + [H] (hydrogen atom) | 88.6 |
| N-H | O=C(Cc1nnon1)C1CCOc2nnoc2[N]1 + [H] (hydrogen atom) | 80.0 |
| C-C | O=[C]Cc1nnon1 + [CH]1CCOc2nnoc2N1 | 74.6 |
| C-H | O=C(Cc1nnon1)[C]1CCOc2nnoc2N1 + [H] (hydrogen atom) | 73.3 |
| C-C | O=[C]C1CCOc2nnoc2N1 + [CH2]c1nnon1 | 72.2 |

CC(=O)Oc1ccc([N+](=O)[O-])cc1:

| bond | radicals formed | bond dissociation enthalpy (kcal/mol) |
| --- | --- | --- |
| C-H | CC(=O)Oc1c[c]c([N+](=O)[O-])cc1 + [H] (hydrogen atom) | 115.8 |
| C-H | CC(=O)Oc1[c]cc([N+](=O)[O-])cc1 + [H] (hydrogen atom) | 115.5 |
| C-O | CC([O])=O + O=[N+]([O-])c1cc[c]cc1 | 100.3 |
| C-H | [CH2]C(=O)Oc1ccc([N+](=O)[O-])cc1 + [H] (hydrogen atom) | 98.5 |
| C-O | C[C]=O (acetyl radical) + [O]c1ccc([N+](=O)[O-])cc1 | 78.2 |
| C-N | CC(=O)Oc1cc[c]cc1 + O=[N+][O-] | 74.0 |

NC1CCC(C=O)NCCC1Cl:

| bond | radicals formed | bond dissociation enthalpy (kcal/mol) |
| --- | --- | --- |
| N-H | [NH]C1CCC(C=O)NCCC1Cl + [H] (hydrogen atom) | 101.4 |
| C-H | NC1[CH]CC(C=O)NCCC1Cl + [H] (hydrogen atom) | 97.5 |
| C-H | NC1CCC(C=O)NC[CH]C1Cl + [H] (hydrogen atom) | 96.7 |
| N-H | NC1CCC(C=O)[N]CCC1Cl + [H] (hydrogen atom) | 96.1 |
| C-H | NC1C[CH]C(C=O)NCCC1Cl + [H] (hydrogen atom) | 95.4 |
| C-H | NC1CCC(C=O)NCC[C]1Cl + [H] (hydrogen atom) | 94.8 |
| C-H | NC1CCC(C=O)N[CH]CC1Cl + [H] (hydrogen atom) | 90.6 |
| C-H | NC1CCC([C]=O)NCCC1Cl + [H] (hydrogen atom) | 89.6 |
| C-H | N[C]1CCC(C=O)NCCC1Cl + [H] (hydrogen atom) | 85.2 |
| C-N | [NH2] (amino radical) + O=CC1CC[CH]C(Cl)CCN1 | 83.5 |
| C-Cl | NC1[CH]CCNC(C=O)CC1 + [Cl] (chlorine atom) | 83.0 |
| C-C | NC1CC[CH]NCCC1Cl + [CH]=O (formyl radical) | 79.2 |
| C-H | NC1CC[C](C=O)NCCC1Cl + [H] (hydrogen atom) | 75.6 |

CS(=O)CCB(O)O:

| bond | radicals formed | bond dissociation enthalpy (kcal/mol) |
| --- | --- | --- |
| B-O | CS(=O)CC[B]O + [OH] (hydroxyl radical) | 149.7 |
| O-H | CS(=O)CCB([O])O + [H] (hydrogen atom) | 115.8 |
| C-B | [CH2]CS(C)=O + O[B]O | 107.4 |
| C-H | [CH2]S(=O)CCB(O)O + [H] (hydrogen atom) | 101.6 |
| C-H | CS(=O)[CH]CB(O)O + [H] (hydrogen atom) | 96.2 |
| C-H | CS(=O)C[CH]B(O)O + [H] (hydrogen atom) | 94.2 |
| C-C | [CH2]S(C)=O + [CH2]B(O)O | 90.7 |
| C-S | C[S]=O + [CH2]CB(O)O | 58.5 |
| C-S | [CH3] (methyl radical) + O=[S]CCB(O)O | 56.9 |

CC(=O)NC1CCC(OC(C)=O)CC1:

| bond | radicals formed | bond dissociation enthalpy (kcal/mol) |
| --- | --- | --- |
| N-H | CC(=O)[N]C1CCC(OC(C)=O)CC1 + [H] (hydrogen atom) | 107.4 |
| C-O | CC(=O)NC1CCC([O])CC1 + C[C]=O (acetyl radical) | 100.9 |
| C-H | CC(=O)NC1[CH]CC(OC(C)=O)CC1 + [H] (hydrogen atom) | 100.8 |
| C-H | CC(=O)NC1C[CH]C(OC(C)=O)CC1 + [H] (hydrogen atom) | 100.6 |
| C-H | CC(=O)NC1CC[C](OC(C)=O)CC1 + [H] (hydrogen atom) | 99.6 |
| C-H | [CH2]C(=O)NC1CCC(OC(C)=O)CC1 + [H] (hydrogen atom) | 98.6 |
| C-H | [CH2]C(=O)OC1CCC(NC(C)=O)CC1 + [H] (hydrogen atom) | 98.5 |
| C-N | C[C]=O (acetyl radical) + CC(=O)OC1CCC([NH])CC1 | 97.0 |
| C-N | CC([NH])=O + CC(=O)OC1CC[CH]CC1 | 96.6 |
| C-H | CC(=O)N[C]1CCC(OC(C)=O)CC1 + [H] (hydrogen atom) | 95.3 |
| C-C | CC(=O)NC1CCC(O[C]=O)CC1 + [CH3] (methyl radical) | 93.7 |
| C-O | CC(=O)NC1CC[CH]CC1 + CC([O])=O | 90.9 |
| C-C | [CH3] (methyl radical) + CC(=O)OC1CCC(N[C]=O)CC1 | 88.3 |

CC#CCC(=NC)c1cccs1:

| bond | radicals formed | bond dissociation enthalpy (kcal/mol) |
| --- | --- | --- |
| C-C | [CH3] (methyl radical) + [C]#CCC(=NC)c1cccs1 | 126.1 |
| C-H | CC#CCC(=NC)c1cc[c]s1 + [H] (hydrogen atom) | 117.2 |
| C-H | CC#CCC(=NC)c1c[c]cs1 + [H] (hydrogen atom) | 115.3 |
| C-H | CC#CCC(=NC)c1[c]ccs1 + [H] (hydrogen atom) | 114.8 |
| C-C | [C]#CC + [CH2]C(=NC)c1cccs1 | 113.7 |
| C-C | CC#CC[C]=NC + [c]1cccs1 | 108.7 |
| C-H | [CH2]C#CCC(=NC)c1cccs1 + [H] (hydrogen atom) | 91.0 |
| C-H | CC#C[CH]C(=NC)c1cccs1 + [H] (hydrogen atom) | 82.7 |
| C-H | [CH2]N=C(CC#CC)c1cccs1 + [H] (hydrogen atom) | 81.8 |
| C-N | CC#CCC(=[N])c1cccs1 + [CH3] (methyl radical) | 74.6 |
| C-C | [CH2]C#CC + CN=[C]c1cccs1 | 73.9 |

CC1CCC(c2ccccc2)C1:

| bond | radicals formed | bond dissociation enthalpy (kcal/mol) |
| --- | --- | --- |
| C-H | CC1CCC(c2cc[c]cc2)C1 + [H] (hydrogen atom) | 112.9 |
| C-H | CC1CCC(c2c[c]ccc2)C1 + [H] (hydrogen atom) | 112.4 |
| C-H | CC1CCC(c2[c]cccc2)C1 + [H] (hydrogen atom) | 112.3 |
| C-H | [CH2]C1CCC(c2ccccc2)C1 + [H] (hydrogen atom) | 101.4 |
| C-C | CC1C[CH]CC1 + [c]1ccccc1 (phenyl radical) | 99.0 |
| C-H | CC1[CH]CC(c2ccccc2)C1 + [H] (hydrogen atom) | 96.5 |
| C-H | CC1[CH]C(c2ccccc2)CC1 + [H] (hydrogen atom) | 96.4 |
| C-H | CC1C[CH]C(c2ccccc2)C1 + [H] (hydrogen atom) | 96.1 |
| C-H | C[C]1CCC(c2ccccc2)C1 + [H] (hydrogen atom) | 94.7 |
| C-C | [CH3] (methyl radical) + [CH]1CCC(c2ccccc2)C1 | 86.2 |
| C-H | CC1CC[C](c2ccccc2)C1 + [H] (hydrogen atom) | 82.9 |